Computed enthalpies of isomers (isolated molecules, 298.15 K)

**C10H16ClN (±0.5 kcal/mol)**

| isomer | ΔH relative to the lowest isomer listed (kcal/mol) |
| --- | --- |
| C=C[C@@H](CCl)N/C=C/C1CCC1 | 56.2 |
| CC(C)[C@@H]1C[C@@H](C#N)CC[C@@H]1Cl | 0.0 |

**C10H13F3N2O2 (±0.3 kcal/mol)**

| isomer | ΔH relative to the lowest isomer listed (kcal/mol) |
| --- | --- |
| C=C[C@@](C)(O)[C@H]1[C@@H](C(F)(F)F)NO[C@@]1(C)C#N | 5.3 |
| C=C[C@@](C)(O)[C@H]1[C@@H](C(F)(F)F)NO[C@]1(C)C#N | 4.2 |
| C=C[C@@](C)(O)[C@@H]1[C@H](C(F)(F)F)NO[C@]1(C)C#N | 3.2 |
| C=C[C@@](C)(O)[C@@H]1[C@@H](C(F)(F)F)NO[C@@]1(C)C#N | 0.0 |

**C8H10N2O (±0.5 kcal/mol)**

| isomer | ΔH relative to the lowest isomer listed (kcal/mol) |
| --- | --- |
| Nc1ccc(C/C=N/O)cc1 | 39.4 |
| CN(C)c1cccnc1C=O | 27.5 |
| CCc1nccc(C(C)=O)n1 | 4.2 |
| CNC(=O)Cc1ccncc1 | 0.0 |

**C6H11NO5S (±0.2 kcal/mol)**

| isomer | ΔH relative to the lowest isomer listed (kcal/mol) |
| --- | --- |
| COCCC(=O)O/N=C\S(C)(=O)=O | 1.6 |
| COCCC(=O)O/N=C/S(C)(=O)=O | 0.0 |

**C4H5ClO3 (±0.18 kcal/mol)**

| isomer | ΔH relative to the lowest isomer listed (kcal/mol) |
| --- | --- |
| O=C(O)C[C@@H]1O[C@H]1Cl | 0.7 |
| O=C(O)C[C@@H]1O[C@@H]1Cl | 0.0 |

**C10H14O2 (±0.5 kcal/mol)**

| isomer | ΔH relative to the lowest isomer listed (kcal/mol) |
| --- | --- |
| C=C(C#CC)CO/C=C/COC | 45.9 |
| C#C[C@@H]1C[C@@H]1C[C@@H]1OCO[C@H]1C | 30.9 |
| CC#C[C@@H](O)C(=O)CC1CCC1 | 19.8 |
| CC(=O)[C@@H](C=O)/C=C/C1CCC1 | 0.0 |

**C6H9NO2 (±0.19 kcal/mol)**

| isomer | ΔH relative to the lowest isomer listed (kcal/mol) |
| --- | --- |
| C=C(C)[C@@H]1N[C@@H]1C(=O)O | 2.2 |
| C=C(C)[C@@H]1N[C@H]1C(=O)O | 0.0 |

**C4H6BNO2 (±0.4 kcal/mol)**

| isomer | ΔH relative to the lowest isomer listed (kcal/mol) |
| --- | --- |
| CC#CBC[N+](=O)[O-] | 105.6 |
| COC(=O)CBC#N | 15.7 |
| C#C[C@@H]1N[C@H]1B(O)O | 0.0 |